**Calculated reaction energies (gas phase, 298.15 K, ±0.03 eV)**

reaction	heat of reaction (eV)	Gibbs energy of reaction (eV)	log10 K
[C-]#[N+]C[N+](=O)[O-] + chlorine (ClCl) -> [C-]#[N+]C(Cl)[N+](=O)[O-] + hydrogen chloride (Cl)	-0.956	-0.930	15.7
[C-]#[N+]C[N+](=O)[O-] + 3 hydrogen ([H][H]) -> [C-]#[N+]CN + 2 water (O)	-5.023	-4.858	82.1
[C-]#[N+]C[N+](=O)[O-] -> N#CC[N+](=O)[O-]	-0.982	-0.970	16.4
[C-]#[N+]Cc1ccc(C#N)cc1 + methane (C) -> Cc1ccc(C#N)cc1 + methyl isocyanide ([C-]#[N+]C)	-0.009	-0.084	1.4
[C-]#[N+]Cc1ccc(C#N)cc1 + methane (C) -> hydrogen cyanide (C#N) + [C-]#[N+]Cc1ccc(C)cc1	0.330	0.283	-4.8
[C-]#[N+]Cc1ccc(C#N)cc1 + chlorine (ClCl) -> [C-]#[N+]Cc1ccc(C#N)cc1Cl + hydrogen chloride (Cl)	-1.287	-1.252	21.2
[C-]#[N+]Cc1ccc(C#N)cc1 + chlorine (ClCl) -> [C-]#[N+]Cc1ccc(C#N)c(Cl)c1 + hydrogen chloride (Cl)	-1.162	-1.136	19.2
[C-]#[N+]Cc1ccc(C#N)cc1 -> N#CCc1ccc(C#N)cc1	-1.009	-0.999	16.9
[C-]#[N+]Cc1ccc(C#N)cc1 + water (O) -> [C-]#[N+]Cc1ccc(C(N)=O)cc1	-0.793	-0.299	5.1
[C-]#[N+]Cc1ccc(C#N)cc1 + chlorine (ClCl) -> [C-]#[N+]C(Cl)c1ccc(C#N)cc1 + hydrogen chloride (Cl)	-1.096	-1.066	18.0
[C-]#[N+]Cc1ccc(C#N)cc1 + nitric acid (O[N+](=O)[O-]) -> [C-]#[N+]Cc1ccc(C#N)cc1[N+](=O)[O-] + water (O)	-1.142	-1.054	17.8
[C-]#[N+]Cc1ccc(F)cc1 + methane (C) -> Cc1ccc(F)cc1 + methyl isocyanide ([C-]#[N+]C)	0.055	-0.020	0.3
[C-]#[N+]Cc1ccc(F)cc1 + nitric acid (O[N+](=O)[O-]) -> [C-]#[N+]Cc1ccc(F)cc1[N+](=O)[O-] + water (O)	-1.182	-1.093	18.5
[C-]#[N+]Cc1ccc(F)cc1 + chlorine (ClCl) -> [C-]#[N+]Cc1ccc(F)c(Cl)c1 + hydrogen chloride (Cl)	-1.134	-1.109	18.7
[C-]#[N+]Cc1ccc(F)cc1 + chlorine (ClCl) -> [C-]#[N+]Cc1ccc(F)cc1Cl + hydrogen chloride (Cl)	-1.290	-1.257	21.2
[C-]#[N+]Cc1ccc(F)cc1 + chlorine (ClCl) -> [C-]#[N+]C(Cl)c1ccc(F)cc1 + hydrogen chloride (Cl)	-1.111	-1.081	18.3
[C-]#[N+]Cc1ccc(F)cc1 -> N#CCc1ccc(F)cc1	-1.002	-0.992	16.8
[C-]#[N+]Cc1ccc(F)cc1 + nitric acid (O[N+](=O)[O-]) -> [C-]#[N+]Cc1ccc(F)c([N+](=O)[O-])c1 + water (O)	-0.997	-0.931	15.7